Bond dissociation enthalpy by substituent, calculated (gas phase, 298.15 K, ±1.9 kJ/mol):

substituent: molecule; product; bond dissociation enthalpy (kJ/mol)
2-thienyl: O=CCC(O)c1cccs1; O=CC[CH]c1cccs1 + [OH]; 339.8
ethynyl: C#CC(O)CC=O; C#C[CH]CC=O + [OH]; 348.2
4-methoxyphenyl: COc1ccc(C(O)CC=O)cc1; COc1ccc([CH]CC=O)cc1 + [OH]; 356.4
4-pyridyl: O=CCC(O)c1ccncc1; O=CC[CH]c1ccncc1 + [OH]; 358.7
amino: NC(O)CC=O; N[CH]CC=O + [OH]; 396.7
H: O=CCCO; [CH2]CC=O + [OH]; 400.4
trifluoromethyl: O=CCC(O)C(F)(F)F; O=CC[CH]C(F)(F)F + [OH]; 402.3
cyclobutyl: O=CCC(O)C1CCC1; O=CC[CH]C1CCC1 + [OH]; 405.4
difluoromethyl: O=CCC(O)C(F)F; O=CC[CH]C(F)F + [OH]; 406.1
fluoromethyl: O=CCC(O)CF; O=CC[CH]CF + [OH]; 407.0
benzyl: O=CCC(O)Cc1ccccc1; O=CC[CH]Cc1ccccc1 + [OH]; 408.1
ethyl: CCC(O)CC=O; CC[CH]CC=O + [OH]; 408.5

hydroxymethyl: C=C(O)CCO; C=C([O])CCO + [H]; 350.1
silyl: C=C(O)C[SiH3]; C=C([O])C[SiH3] + [H]; 351.3
ethyl: C=C(O)CCC; C=C([O])CCC + [H]; 354.2
chloromethyl: C=C(O)CCCl; C=C([O])CCCl + [H]; 354.7
fluoromethyl: C=C(O)CCF; C=C([O])CCF + [H]; 355.0
4-aminophenyl: C=C(O)Cc1ccc(N)cc1; C=C([O])Cc1ccc(N)cc1 + [H]; 355.0
vinyl: C=CCC(=C)O; C=CCC(=C)[O] + [H]; 356.5
carbamoyl: C=C(O)CC(N)=O; C=C([O])CC(N)=O + [H]; 358.1
4-nitrophenyl: C=C(O)Cc1ccc([N+](=O)[O-])cc1; C=C([O])Cc1ccc([N+](=O)[O-])cc1 + [H]; 358.2
amino: C=C(O)CN; C=C([O])CN + [H]; 361.8
methylsulfonyl: C=C(O)CS(C)(=O)=O; C=C([O])CS(C)(=O)=O + [H]; 364.4
acetoxy: C=C(O)COC(C)=O; C=C([O])COC(C)=O + [H]; 365.5

isopropyl: CC(C)CNC(=O)C(N)N(C)C; CC(C)CNC(=O)C([NH])N(C)C + [H]; 419.9
vinyl: C=CCNC(=O)C(N)N(C)C; C=CCNC(=O)C([NH])N(C)C + [H]; 420.5
acetyl: CC(=O)CNC(=O)C(N)N(C)C; CC(=O)CNC(=O)C([NH])N(C)C + [H]; 420.9
H: CNC(=O)C(N)N(C)C; CNC(=O)C([NH])N(C)C + [H]; 421.0
formyl: CN(C)C(N)C(=O)NCC=O; CN(C)C([NH])C(=O)NCC=O + [H]; 421.2
ethynyl: C#CCNC(=O)C(N)N(C)C; C#CCNC(=O)C([NH])N(C)C + [H]; 421.7
amino: CN(C)C(N)C(=O)NCN; CN(C)C([NH])C(=O)NCN + [H]; 421.8
nitro: CN(C)C(N)C(=O)NC[N+](=O)[O-]; CN(C)C([NH])C(=O)NC[N+](=O)[O-] + [H]; 422.4
hydroxymethyl: CN(C)C(N)C(=O)NCCO; CN(C)C([NH])C(=O)NCCO + [H]; 422.8
chloro: CN(C)C(N)C(=O)NCCl; CN(C)C([NH])C(=O)NCCl + [H]; 423.0
carbamoyl: CN(C)C(N)C(=O)NCC(N)=O; CN(C)C([NH])C(=O)NCC(N)=O + [H]; 423.3
methyl: CCNC(=O)C(N)N(C)C; CCNC(=O)C([NH])N(C)C + [H]; 423.4